Dissociation curves of C[C@@H](C#N)CO and 2-pyridone, O=c1cccc[nH]1, H···O, computed (isolated molecules, molecules kept rigid in the shapes that they have in contact, zero with the same shapes far apart, ±0.1 kcal/mol):

distance (Å): energy (kcal/mol)
1.38: -7.9
1.58: -15.5
1.78: -17.2
1.98: -16.3
2.18: -14.4
2.48: -11.3
2.78: -8.7
3.28: -5.5
3.78: -3.6
4.78: -1.7
5.78: -0.9
7.78: -0.3